Conformers (calculated, isolated molecules, atoms numbered as in the SMILES, hydrogens last, ±0.4 kJ/mol):

**CCO/C=C/[C@@H]1CC[C@@](/C=N\O)(S(C)(=O)=O)S1**

conformer: shape | relative energy (kJ/mol)
1: C1-C2-O3-C4 79°; C2-O3-C4-C5 2°; C4-C5-C6-C7 -132°; C8-C9-C10-N11 -156°; C10-N11-O12-H31 173° | 0.0
2: C1-C2-O3-C4 179°; C2-O3-C4-C5 1°; C4-C5-C6-C7 109°; C8-C9-C10-N11 -157°; C10-N11-O12-H31 174° | 1.6
3: C1-C2-O3-C4 -179°; C2-O3-C4-C5 -1°; C4-C5-C6-C7 -8°; C8-C9-C10-N11 -158°; C10-N11-O12-H31 173° | 6.0
4: C1-C2-O3-C4 -179°; C2-O3-C4-C5 1°; C4-C5-C6-C7 110°; C8-C9-C10-N11 35°; C10-N11-O12-H31 177° | 10.1
5: C1-C2-O3-C4 80°; C2-O3-C4-C5 2°; C4-C5-C6-C7 -127°; C8-C9-C10-N11 35°; C10-N11-O12-H31 177° | 11.5

**CCO/C=C/[C@@H]1CC[C@](/C=N/O)(S(C)(=O)=O)S1**

1: C1-C2-O3-C4 179°; C2-O3-C4-C5 0°; C4-C5-C6-C7 -122°; C8-C9-C10-N11 -10°; C10-N11-O12-H31 -178° | 0.0
2: C1-C2-O3-C4 179°; C2-O3-C4-C5 0°; C4-C5-C6-C7 -129°; C8-C9-C10-N11 -6°; C10-N11-O12-H31 179° | 3.2
3: C1-C2-O3-C4 -179°; C2-O3-C4-C5 0°; C4-C5-C6-C7 -126°; C8-C9-C10-N11 -140°; C10-N11-O12-H31 -177° | 4.7
4: C1-C2-O3-C4 180°; C2-O3-C4-C5 0°; C4-C5-C6-C7 59°; C8-C9-C10-N11 141°; C10-N11-O12-H31 177° | 10.1
5: C1-C2-O3-C4 174°; C2-O3-C4-C5 164°; C4-C5-C6-C7 -128°; C8-C9-C10-N11 -12°; C10-N11-O12-H31 -179° | 10.7

**CCO/C=C/[C@@H]1CCC[C@@](O)(Cl)C1**

1: C1-C2-O3-C4 -179°; C2-O3-C4-C5 -1°; C4-C5-C6-C7 -119°; C9-C10-O11-H28 -179°; C5 on C6 equatorial; O11 on C10 equatorial; Cl12 on C10 axial | 0.0
2: C1-C2-O3-C4 -180°; C2-O3-C4-C5 0°; C4-C5-C6-C7 4°; C9-C10-O11-H28 -179°; C5 on C6 equatorial; O11 on C10 equatorial; Cl12 on C10 axial | 4.0
3: C1-C2-O3-C4 179°; C2-O3-C4-C5 163°; C4-C5-C6-C7 -120°; C9-C10-O11-H28 55°; C5 on C6 equatorial; O11 on C10 equatorial; Cl12 on C10 axial | 9.0
4: C1-C2-O3-C4 -80°; C2-O3-C4-C5 -1°; C4-C5-C6-C7 3°; C9-C10-O11-H28 -179°; C5 on C6 equatorial; O11 on C10 equatorial; Cl12 on C10 axial | 10.0
5: C1-C2-O3-C4 80°; C2-O3-C4-C5 1°; C4-C5-C6-C7 122°; C9-C10-O11-H28 56°; C5 on C6 equatorial; O11 on C10 equatorial; Cl12 on C10 axial | 10.4

**CCO/C=C\[C@@H]1CCC[C@@](O)(Cl)C1**

1: C1-C2-O3-C4 -176°; C2-O3-C4-C5 -169°; C4-C5-C6-C7 -115°; C9-C10-O11-H28 -178°; C5 on C6 equatorial; O11 on C10 equatorial; Cl12 on C10 axial | 0.0
2: C1-C2-O3-C4 76°; C2-O3-C4-C5 -160°; C4-C5-C6-C7 -103°; C9-C10-O11-H28 55°; C5 on C6 equatorial; O11 on C10 equatorial; Cl12 on C10 axial | 1.3
3: C1-C2-O3-C4 177°; C2-O3-C4-C5 175°; C4-C5-C6-C7 144°; C9-C10-O11-H28 -155°; C5 on C6 axial; O11 on C10 axial; Cl12 on C10 equatorial | 2.5
4: C1-C2-O3-C4 77°; C2-O3-C4-C5 -163°; C4-C5-C6-C7 -160°; C9-C10-O11-H28 -161°; C5 on C6 axial; O11 on C10 axial; Cl12 on C10 equatorial | 7.4

**CCO/C=C\[C@@H]1CCC[C@](O)(Cl)C1**

1: C1-C2-O3-C4 -75°; C2-O3-C4-C5 160°; C4-C5-C6-C7 -138°; C9-C10-O11-H28 175°; C5 on C6 equatorial; O11 on C10 axial; Cl12 on C10 equatorial | 0.0
2: C1-C2-O3-C4 75°; C2-O3-C4-C5 -164°; C4-C5-C6-C7 -115°; C9-C10-O11-H28 177°; C5 on C6 equatorial; O11 on C10 axial; Cl12 on C10 equatorial | 0.8
3: C1-C2-O3-C4 179°; C2-O3-C4-C5 167°; C4-C5-C6-C7 65°; C9-C10-O11-H28 178°; C5 on C6 equatorial; O11 on C10 axial; Cl12 on C10 equatorial | 4.0
4: C1-C2-O3-C4 76°; C2-O3-C4-C5 -165°; C4-C5-C6-C7 62°; C9-C10-O11-H28 178°; C5 on C6 equatorial; O11 on C10 axial; Cl12 on C10 equatorial | 5.4
5: C1-C2-O3-C4 75°; C2-O3-C4-C5 -164°; C4-C5-C6-C7 121°; C9-C10-O11-H28 177°; C5 on C6 equatorial; O11 on C10 axial; Cl12 on C10 equatorial | 9.5

**CCO/C=C\[C@@H]1CCc2c(cc3c(c2C)CCCS3)C1**

1: C1-C2-O3-C4 -167°; C2-O3-C4-C5 -137°; C4-C5-C6-C7 123° | 0.0
2: C1-C2-O3-C4 175°; C2-O3-C4-C5 170°; C4-C5-C6-C7 -138° | 1.4
3: C1-C2-O3-C4 178°; C2-O3-C4-C5 180°; C4-C5-C6-C7 -91° | 1.4
4: C1-C2-O3-C4 76°; C2-O3-C4-C5 -161°; C4-C5-C6-C7 -130° | 2.2
5: C1-C2-O3-C4 74°; C2-O3-C4-C5 -157°; C4-C5-C6-C7 -109° | 2.5